## Conformers, computed (isolated molecules, atoms numbered as in the SMILES, hydrogens last, from a machine-learned potential, ±0.004 eV)

### N#Cc1ccc(C(=C=O)CC2CCC2)cc1

| conformer | shape | energy above the lowest (eV) |
| --- | --- | --- |
| 1 | C5-C6-C7-C8 1°; C6-C7-C10-C11 177°; C7-C10-C11-C12 -174° | 0.000 |
| 2 | C5-C6-C7-C8 -5°; C6-C7-C10-C11 -74°; C7-C10-C11-C12 -70° | 0.004 |
| 3 | C5-C6-C7-C8 -175°; C6-C7-C10-C11 73°; C7-C10-C11-C12 172° | 0.030 |
| 4 | C5-C6-C7-C8 -4°; C6-C7-C10-C11 87°; C7-C10-C11-C12 64° | 0.037 |

### CN(C)CC(=S)c1ccc(N)cc1

| conformer | shape | energy above the lowest (eV) |
| --- | --- | --- |
| 1 | C1-N2-C4-C5 176°; N2-C4-C5-S6 123°; C4-C5-C7-C8 -8°; C9-C10-N11-H24 -24° | 0.000 |
| 2 | C1-N2-C4-C5 175°; N2-C4-C5-S6 122°; C4-C5-C7-C8 174°; C9-C10-N11-H24 -159° | 0.000 |
| 3 | C1-N2-C4-C5 -62°; N2-C4-C5-S6 126°; C4-C5-C7-C8 -10°; C9-C10-N11-H24 24° | 0.001 |
| 4 | C1-N2-C4-C5 66°; N2-C4-C5-S6 93°; C4-C5-C7-C8 153°; C9-C10-N11-H24 160° | 0.096 |

### CS(=O)(=O)[C@@H](CN)Cc1ccc(C(F)(F)F)cc1

| conformer | shape | energy above the lowest (eV) |
| --- | --- | --- |
| 1 | C1-S2-C5-C6 67°; S2-C5-C6-N7 74°; C5-C6-N7-H25 -64°; S2-C5-C8-C9 171°; C5-C8-C9-C10 96°; hydrogen bond N7-H···O4 2.20 Å | 0.000 |
| 2 | C1-S2-C5-C6 89°; S2-C5-C6-N7 -55°; C5-C6-N7-H25 -155°; S2-C5-C8-C9 175°; C5-C8-C9-C10 -72° | 0.024 |
| 3 | C1-S2-C5-C6 -75°; S2-C5-C6-N7 76°; C5-C6-N7-H25 -156°; S2-C5-C8-C9 169°; C5-C8-C9-C10 112° | 0.032 |
| 4 | C1-S2-C5-C6 -47°; S2-C5-C6-N7 -170°; C5-C6-N7-H25 -175°; S2-C5-C8-C9 -69°; C5-C8-C9-C10 -80° | 0.040 |
| 5 | C1-S2-C5-C6 162°; S2-C5-C6-N7 -82°; C5-C6-N7-H25 71°; S2-C5-C8-C9 171°; C5-C8-C9-C10 -68°; hydrogen bond N7-H···O4 2.22 Å | 0.057 |

### O=C(/C=C\C1CCC1)OCc1ccc(Cl)cc1

| conformer | shape | energy above the lowest (eV) |
| --- | --- | --- |
| 1 | O1-C2-C3-C4 3°; C3-C4-C5-C6 168°; O1-C2-O9-C10 2°; C2-O9-C10-C11 83°; O9-C10-C11-C12 82° | 0.000 |
| 2 | O1-C2-C3-C4 -7°; C3-C4-C5-C6 91°; O1-C2-O9-C10 0°; C2-O9-C10-C11 87°; O9-C10-C11-C12 -92° | 0.000 |
| 3 | O1-C2-C3-C4 -5°; C3-C4-C5-C6 126°; O1-C2-O9-C10 0°; C2-O9-C10-C11 -179°; O9-C10-C11-C12 90° | 0.023 |
| 4 | O1-C2-C3-C4 0°; C3-C4-C5-C6 136°; O1-C2-O9-C10 0°; C2-O9-C10-C11 180°; O9-C10-C11-C12 72° | 0.024 |
| 5 | O1-C2-C3-C4 176°; C3-C4-C5-C6 83°; O1-C2-O9-C10 0°; C2-O9-C10-C11 180°; O9-C10-C11-C12 78° | 0.055 |

### CCCC(=O)c1cc(S)on1

| conformer | shape | energy above the lowest (eV) |
| --- | --- | --- |
| 1 | C1-C2-C3-C4 180°; C2-C3-C4-O5 0°; C3-C4-C6-C7 -180°; C7-C8-S9-H20 180° | 0.000 |
| 2 | C1-C2-C3-C4 71°; C2-C3-C4-O5 11°; C3-C4-C6-C7 -177°; C7-C8-S9-H20 -177° | 0.002 |
| 3 | C1-C2-C3-C4 -180°; C2-C3-C4-O5 96°; C3-C4-C6-C7 175°; C7-C8-S9-H20 -178° | 0.014 |
| 4 | C1-C2-C3-C4 180°; C2-C3-C4-O5 0°; C3-C4-C6-C7 180°; C7-C8-S9-H20 0° | 0.023 |
| 5 | C1-C2-C3-C4 71°; C2-C3-C4-O5 9°; C3-C4-C6-C7 -179°; C7-C8-S9-H20 0° | 0.025 |

### FC/C=C/C=C/C=C/c1ccc(Cl)cc1

| conformer | shape | energy above the lowest (eV) |
| --- | --- | --- |
| 1 | F1-C2-C3-C4 0°; C3-C4-C5-C6 179°; C5-C6-C7-C8 179°; C7-C8-C9-C10 176° | 0.000 |
| 2 | F1-C2-C3-C4 -124°; C3-C4-C5-C6 21°; C5-C6-C7-C8 179°; C7-C8-C9-C10 172° | 0.125 |
| 3 | F1-C2-C3-C4 1°; C3-C4-C5-C6 180°; C5-C6-C7-C8 -28°; C7-C8-C9-C10 167° | 0.143 |
| 4 | F1-C2-C3-C4 1°; C3-C4-C5-C6 32°; C5-C6-C7-C8 30°; C7-C8-C9-C10 -167° | 0.273 |
| 5 | F1-C2-C3-C4 1°; C3-C4-C5-C6 30°; C5-C6-C7-C8 -28°; C7-C8-C9-C10 166° | 0.294 |